Calculated isomers (gas phase, 298.15 K):

C8H12F3NO (±0.02 eV):

| isomer | relative enthalpy (eV) |
| --- | --- |
| CC(=O)N1CCC(C(F)(F)F)CC1 | 0.000 |
| CN(CC1CC1)C(=O)CC(F)(F)F | 1.387 |

C5H7NO2 (±0.016 eV):

| isomer | relative enthalpy (eV) |
| --- | --- |
| N#CCCCOC=O | 0.000 |
| C/N=C/C=C/C(=O)O | 0.295 |
| C#CC[C@H](N)C(=O)O | 1.005 |
| O=[N+]([O-])[C@H]1C=CCC1 | 2.842 |
| CCC1=C[C@H]1[N+](=O)[O-] | 4.529 |

C6H12BNO2 (±0.02 eV):

| isomer | relative enthalpy (eV) |
| --- | --- |
| NC/C(=C\B(O)O)C1CC1 | 0.000 |
| NC/C=C/[C@H]1C[C@@H]1B(O)O | 0.104 |
| CN(C)C1=C[C@H](B(O)O)C1 | 0.424 |

C8H16NP (±0.009 eV):

| isomer | relative enthalpy (eV) |
| --- | --- |
| CP(C)/C=N/CC1CCC1 | 0.000 |
| CP(C)/C=N\CC1CCC1 | 0.101 |